**Geometry and vibrations (calculated, gas phase, Å, at the energy minimum)**

O=[N+]([O-])[C@H]1CCC[C@@H](S)O1, C5H9NO3S:

Frequencies (harmonic, cm-1): 31, 103, 131, 157, 220, 269, 294, 336, 353, 385, 464, 507, 575, 696, 743, 782, 866, 879, 900, 938, 958, 980, 1034, 1065, 1105, 1151, 1160, 1204, 1230, 1291, 1310, 1322, 1336, 1377, 1384, 1388, 1393, 1415, 1479, 1490, 1503, 1628, 2701, 2997, 3034, 3048, 3050, 3059, 3100, 3114, 3121
Zero-point energy: 93.0 kcal/mol
Entropy at 298.15 K (vibrations below 60 cm^-1 counted as 60): 407.5 J/(mol K)
Rotational constants (GHz): 1.941, 0.750, 0.590

19
C5H9NO3S
C 0.921 -0.838 0.589
C -1.481 -0.138 0.647
H -0.744 -2.027 -0.076
C -0.519 -1.320 0.727
O 2.656 1.644 -0.284
H -1.420 0.072 -1.498
H -0.648 -1.854 1.667
H 0.893 -0.590 -1.570
C -1.209 0.676 -0.606
O 0.154 1.099 -0.643
H -2.516 -0.473 0.636
N 2.419 0.556 -0.764
H 1.198 -0.211 1.438
H 1.621 -1.670 0.523
H -1.972 2.626 0.428
O 3.231 -0.197 -1.286
S -2.257 2.121 -0.778
C 1.020 0.008 -0.665
H -1.348 0.515 1.513

O=[N+]([O-])[C@H]1CCC[C@@H](c2ccccc2)O1, C11H13NO3:

Frequencies (harmonic, cm-1): 24, 37, 69, 82, 120, 190, 230, 276, 283, 297, 357, 391, 408, 462, 520, 541, 579, 627, 646, 697, 711, 765, 769, 830, 862, 868, 887, 917, 933, 949, 975, 991, 1009, 1014, 1020, 1050, 1070, 1090, 1118, 1142, 1170, 1175, 1198, 1201, 1229, 1244, 1290, 1317, 1323, 1336, 1348, 1363, 1376, 1384, 1395, 1408, 1420, 1479, 1488, 1490, 1503, 1535, 1626, 1635, 1656, 2974, 3031, 3043, 3044, 3056, 3097, 3101, 3120, 3166, 3184, 3194, 3204, 3211
Zero-point energy: 144.1 kcal/mol
Entropy at 298.15 K (vibrations below 60 cm^-1 counted as 60): 470.5 J/(mol K)
Rotational constants (GHz): 1.268, 0.341, 0.292

28
C11H13NO3
C 0.401 1.837 -2.889
C -1.801 2.498 -2.179
C 0.472 0.928 -1.839
C -1.732 1.586 -1.132
C 0.019 0.588 1.472
H 1.077 -2.360 2.930
O 1.195 -4.324 0.955
N 1.346 -3.243 0.403
H -0.517 -2.641 1.082
H 1.231 1.927 -3.575
H -0.810 -0.761 2.931
C -0.595 0.801 -0.953
O 0.347 -1.208 -0.120
H -1.512 -0.521 0.447
C -0.732 2.626 -3.060
C 0.439 -2.145 0.897
H -2.569 1.482 -0.453
H 0.984 1.033 1.219
H -0.661 1.399 1.736
C 1.032 -1.578 2.174
C 0.175 -0.399 2.622
H -0.784 3.331 -3.876
C -0.513 -0.120 0.231
O 2.177 -2.980 -0.443
H 2.047 -1.244 1.952
H -2.688 3.100 -2.312
H 0.625 0.082 3.489
H 1.346 0.305 -1.710

O[C@H]1CCC[C@@H](C(F)(F)F)O1, C6H9F3O2:

Frequencies (harmonic, cm-1): 60, 106, 148, 169, 252, 294, 305, 324, 360, 412, 442, 499, 527, 543, 575, 629, 708, 843, 861, 897, 935, 945, 983, 1068, 1092, 1133, 1142, 1162, 1194, 1200, 1221, 1238, 1286, 1308, 1318, 1344, 1359, 1378, 1386, 1411, 1449, 1476, 1487, 1493, 1509, 2944, 2993, 3032, 3060, 3060, 3100, 3116, 3119, 3830
Zero-point energy: 98.2 kcal/mol
Entropy at 298.15 K (vibrations below 60 cm^-1 counted as 60): 408.9 J/(mol K)
Rotational constants (GHz): 1.895, 0.768, 0.623

20
C6H9F3O2
C -0.793 -0.672 1.194
C 1.511 0.176 0.819
H -2.456 -1.588 1.416
F -0.593 -0.225 -2.904
C 0.674 -0.957 1.405
H 2.571 -0.060 0.887
F -2.201 1.000 -2.168
O -1.078 -0.477 -0.186
C -0.882 0.817 -2.127
H 1.379 -0.428 -1.251
C -0.387 0.635 -0.707
H 1.351 1.087 1.402
C 1.118 0.432 -0.633
H 1.630 1.307 -1.030
F -0.308 1.900 -2.671
O -1.534 -1.759 1.623
H 0.896 -1.902 0.907
H -0.672 1.548 -0.166
H 0.863 -1.080 2.470
H -1.088 0.248 1.723

O[C@H]1CCC[C@H](F)O1, C5H9FO2:

Frequencies (harmonic, cm-1): 128, 154, 259, 307, 372, 385, 431, 495, 527, 580, 728, 816, 882, 894, 924, 979, 988, 1053, 1084, 1126, 1164, 1175, 1210, 1242, 1283, 1314, 1356, 1372, 1386, 1394, 1404, 1424, 1478, 1488, 1492, 1511, 3021, 3052, 3055, 3056, 3102, 3111, 3114, 3116, 3835
Zero-point energy: 90.4 kcal/mol
Entropy at 298.15 K (vibrations below 60 cm^-1 counted as 60): 348.8 J/(mol K)
Rotational constants (GHz): 3.070, 1.909, 1.415

17
C5H9FO2
H 2.291 1.052 -0.270
C 0.291 0.826 -1.100
O -0.060 -0.730 1.272
H 0.634 0.082 -1.820
C -1.093 0.447 -0.583
H 1.000 1.719 0.731
C 1.217 -0.376 0.885
H -0.686 -1.665 -0.439
C -1.007 -0.837 0.201
H -1.802 0.313 -1.399
F 1.772 -1.406 0.125
C 1.267 0.895 0.067
H -1.482 1.218 0.084
H 0.255 1.783 -1.618
H 1.804 -0.313 1.799
O -2.239 -1.096 0.781
H -2.163 -1.912 1.283

O[C@H]1CCC[C@@H](F)O1, C5H9FO2:

Frequencies (harmonic, cm-1): 119, 151, 260, 307, 359, 418, 427, 454, 581, 657, 727, 833, 849, 898, 908, 969, 1008, 1048, 1069, 1085, 1151, 1178, 1198, 1245, 1278, 1303, 1365, 1392, 1397, 1403, 1404, 1430, 1468, 1480, 1488, 1506, 3047, 3049, 3065, 3066, 3105, 3109, 3112, 3120, 3835
Zero-point energy: 90.5 kcal/mol
Entropy at 298.15 K (vibrations below 60 cm^-1 counted as 60): 347.9 J/(mol K)
Rotational constants (GHz): 2.707, 2.276, 1.699

17
C5H9FO2
H 0.693 0.449 2.235
H 2.258 0.560 0.246
F -2.007 0.739 -0.656
H -0.703 -1.425 1.421
H 1.451 -0.639 -1.840
O 0.675 1.249 -1.580
C -1.418 -0.476 -0.327
H -1.746 -0.035 1.720
C 0.805 -0.080 -1.161
C 0.313 0.465 1.215
C 1.362 -0.059 0.245
H 0.145 1.253 -2.381
C -0.930 -0.405 1.102
H 0.068 1.497 0.966
H -2.186 -1.234 -0.466
H 1.651 -1.077 0.514
O -0.431 -0.780 -1.254

O[C@H]1CCC[C@@H](S)O1, C5H10O2S:

Frequencies (harmonic, cm-1): 133, 159, 201, 240, 281, 316, 362, 397, 431, 493, 535, 567, 756, 853, 873, 905, 931, 969, 985, 1055, 1088, 1114, 1137, 1172, 1194, 1222, 1280, 1300, 1315, 1340, 1356, 1380, 1382, 1408, 1471, 1481, 1488, 1505, 2702, 2941, 2984, 3030, 3044, 3058, 3094, 3108, 3115, 3830
Zero-point energy: 94.3 kcal/mol
Entropy at 298.15 K (vibrations below 60 cm^-1 counted as 60): 369.2 J/(mol K)
Rotational constants (GHz): 2.818, 1.223, 0.902

18
C5H10O2S
O -0.059 -1.335 0.048
H -0.268 2.477 0.339
C -0.871 -0.661 -0.907
H 1.719 -0.571 -0.669
H 0.534 1.728 -1.027
H -0.291 -0.584 -1.840
H -1.740 -2.319 -1.295
H 1.443 -1.571 2.410
C -1.262 0.711 -0.416
S 2.212 -1.677 1.320
O -2.015 -1.422 -1.088
H -1.870 1.203 -1.175
H 0.424 0.613 1.816
H 1.853 1.242 0.993
C -0.006 1.515 -0.101
C 1.163 -0.655 0.275
C 0.904 0.731 0.841
H -1.872 0.576 0.477